**Bonds broken and formed, calculated (isolated molecules, 298.15 K, bond dissociation enthalpies in kJ/mol, ±2 kJ/mol)**

FCC1C=CCCC1 + hydrogen chloride, Cl → FCCl + cyclohexene, C1=CCCCC1: ΔH 42.8 kJ/mol
  broken: C-C in FCC1C=CCCC1 317.9, Cl-H in hydrogen chloride, Cl 431.1
  formed: C-Cl in FCCl 355.1, C-H in cyclohexene, C1=CCCCC1 351.1

N#CCC1C=CCCC1 + chlorine, ClCl → N#CCC1(Cl)C=CCCC1 + hydrogen chloride, Cl: ΔH -132.3 kJ/mol
  broken: C-H in N#CCC1C=CCCC1 348.9, Cl-Cl in chlorine, ClCl 242.0
  formed: C-Cl in N#CCC1(Cl)C=CCCC1 292.1, H-Cl in hydrogen chloride, Cl 431.1

NC(=O)C1C=CCCC1 + hydrogen peroxide, OO → NC(=O)O + OC1C=CCCC1: ΔH -283.3 kJ/mol
  broken: C-C in NC(=O)C1C=CCCC1 298.8, O-O in hydrogen peroxide, OO 209.5
  formed: C-O in NC(=O)O 457.1, C-O in OC1C=CCCC1 334.5

NCC1C=CCCC1 + chlorine, ClCl → NCl + ClCC1C=CCCC1: ΔH -13.0 kJ/mol
  broken: N-C in NCC1C=CCCC1 360.4, Cl-Cl in chlorine, ClCl 242.0
  formed: N-Cl in NCl 256.4, C-Cl in ClCC1C=CCCC1 359.0

NCC1CC=CCC1 + hydrogen bromide, Br → BrC1CC=CCC1 + methylamine, CN: ΔH 16.9 kJ/mol
  broken: C-C in NCC1CC=CCC1 340.2, Br-H in hydrogen bromide, Br 364.7
  formed: C-Br in BrC1CC=CCC1 300.2, C-H in methylamine, CN 387.8

O=CC1CC=CCC1 + hydrogen peroxide, OO → O=CC1CC=CC(O)C1 + water, O: ΔH -272.0 kJ/mol
  broken: C-H in O=CC1CC=CCC1 352.5, O-O in hydrogen peroxide, OO 209.5
  formed: C-O in O=CC1CC=CC(O)C1 337.6, H-O in water, O 496.4